Calculated geometry (isolated molecules, Å, at the energy minimum):

CCc1ccc(C(=O)OC)nn1, C8H10N2O2

Rotational constants (GHz): 2.928, 0.451, 0.408

22
C8H10N2O2
C -0.526 2.918 -2.428
C 0.717 2.042 -2.279
C 0.484 0.945 -1.285
C -0.077 -0.281 -1.659
C -0.297 -1.211 -0.673
C 0.059 -0.846 0.626
C -0.168 -1.836 1.726
O -0.653 -2.923 1.521
O 0.212 -1.395 2.918
C 0.003 -2.330 3.983
N 0.591 0.331 0.939
N 0.804 1.228 -0.019
H -1.377 2.332 -2.774
H -0.350 3.718 -3.145
H -0.788 3.366 -1.471
H 0.984 1.606 -3.243
H 1.556 2.642 -1.933
H -0.320 -0.476 -2.694
H -0.722 -2.186 -0.857
H 0.573 -3.237 3.805
H -1.052 -2.580 4.063
H 0.349 -1.826 4.878

CN(C(=O)N[C@@H]1OC[C@H](CN)[C@H]1C(F)(F)F)c1cnccn1, C12H16F3N5O2

Rotational constants (GHz): 0.511, 0.154, 0.134

38
C12H16F3N5O2
C 2.333 -0.537 -2.356
N 1.188 -1.115 -1.660
C 0.492 -0.227 -0.802
O 0.885 0.923 -0.677
N -0.577 -0.718 -0.142
C -1.422 0.106 0.691
O -2.191 1.039 -0.029
C -1.667 2.356 0.157
C -1.065 2.365 1.559
C 0.093 3.337 1.697
N -0.382 4.695 1.436
C -0.652 0.903 1.767
C -0.972 0.392 3.144
F -0.585 -0.883 3.297
F -0.351 1.109 4.092
F -2.283 0.434 3.420
C 0.934 -2.466 -1.867
C 1.832 -3.246 -2.637
N 1.633 -4.534 -2.863
C 0.537 -5.089 -2.332
C -0.343 -4.338 -1.580
N -0.152 -3.037 -1.349
H 2.249 -0.715 -3.426
H 2.327 0.527 -2.163
H 3.269 -0.961 -1.990
H -0.873 -1.655 -0.383
H -2.121 -0.594 1.147
H -0.902 2.569 -0.589
H -2.493 3.051 0.043
H -1.846 2.623 2.279
H 0.559 3.214 2.680
H 0.838 3.084 0.941
H 0.395 5.339 1.395
H -0.977 5.008 2.192
H 0.420 0.782 1.630
H 2.723 -2.819 -3.067
H 0.374 -6.141 -2.512
H -1.230 -4.779 -1.145

CSCC(=O)/C=C/C(C)(C)C, C9H16OS

Rotational constants (GHz): 1.788, 0.409, 0.391

27
C9H16OS
C -4.155 0.677 0.620
S -2.955 1.768 1.403
C -2.107 2.375 -0.075
C -1.407 1.221 -0.752
O -1.868 0.730 -1.765
C -0.188 0.708 -0.084
C 0.524 -0.282 -0.630
C 1.783 -0.899 -0.093
C 2.226 -0.271 1.222
C 2.884 -0.724 -1.145
C 1.523 -2.395 0.112
H -4.730 0.225 1.424
H -3.662 -0.102 0.044
H -4.822 1.245 -0.026
H -2.816 2.833 -0.761
H -1.393 3.118 0.279
H 0.100 1.172 0.850
H 0.156 -0.693 -1.567
H 2.433 0.793 1.103
H 1.463 -0.388 1.992
H 3.138 -0.754 1.574
H 3.801 -1.211 -0.810
H 3.098 0.332 -1.312
H 2.590 -1.167 -2.096
H 1.198 -2.866 -0.816
H 0.750 -2.554 0.864
H 2.436 -2.891 0.445

C#CCCC(=O)SCCl, C6H7ClOS

Rotational constants (GHz): 3.530, 0.422, 0.405

16
C6H7ClOS
C 3.830 -0.942 -1.222
C 2.750 -1.015 -0.692
C 1.432 -1.071 -0.067
C 0.601 0.158 -0.426
C -0.753 0.132 0.240
O -1.071 -0.640 1.105
S -1.854 1.391 -0.393
C -3.231 1.121 0.713
Cl -3.113 2.047 2.228
H 4.786 -0.883 -1.680
H 1.536 -1.137 1.015
H 0.911 -1.974 -0.385
H 0.466 0.241 -1.505
H 1.108 1.070 -0.106
H -4.134 1.434 0.203
H -3.263 0.068 0.972

COCC/N=C(/CC(C)C)OC, C9H19NO2

Rotational constants (GHz): 1.237, 0.403, 0.322

31
C9H19NO2
C -4.752 0.699 1.926
O -4.000 0.560 0.745
C -2.623 0.434 1.023
C -1.882 0.322 -0.289
N -0.462 0.188 -0.003
C 0.332 0.152 -0.986
C 1.821 0.046 -0.805
C 2.262 -0.249 0.625
C 1.924 -1.682 1.019
C 3.758 0.004 0.763
O -0.161 0.240 -2.256
C 0.727 0.209 -3.365
H -5.798 0.772 1.641
H -4.464 1.601 2.474
H -4.618 -0.165 2.585
H -2.435 -0.455 1.637
H -2.262 1.306 1.581
H -2.084 1.203 -0.902
H -2.250 -0.543 -0.845
H 2.216 -0.728 -1.468
H 2.267 0.987 -1.142
H 1.720 0.428 1.286
H 2.224 -1.879 2.048
H 2.457 -2.387 0.376
H 0.856 -1.869 0.933
H 4.011 1.037 0.526
H 4.092 -0.201 1.780
H 4.325 -0.645 0.091
H 1.211 -0.761 -3.462
H 1.483 0.990 -3.299
H 0.106 0.386 -4.237